Enthalpies of isomers, computed (gas phase, 298.15 K)

C10H14O2 (±0.2 kcal/mol):

| isomer | relative enthalpy (kcal/mol) |
| --- | --- |
| CO[C@@H]1CC[C@@H](c2ccco2)C1 | 0.0 |
| CO[C@@H]1CC[C@H](c2ccco2)C1 | 0.5 |

C10H16N4OS (±0.3 kcal/mol):

| isomer | relative enthalpy (kcal/mol) |
| --- | --- |
| C(Cc1nnno1)C[C@@]12CSCC[C@H]1CN2 | 7.4 |
| C(Cc1nnno1)C[C@@]12CSCC[C@@H]1CN2 | 0.0 |

C8H18N8O (±0.3 kcal/mol):

| isomer | relative enthalpy (kcal/mol) |
| --- | --- |
| CN[C@@H]1CO[C@@H](NN)[C@@H]1NCNc1c[nH]nn1 | 2.7 |
| CN[C@@H]1CO[C@H](NN)[C@H]1NCNc1c[nH]nn1 | 0.0 |
| CN[C@@H]1CO[C@@H](NN)[C@H]1NCNc1c[nH]nn1 | 1.3 |
| CN[C@@H]1CO[C@H](NN)[C@@H]1NCNc1c[nH]nn1 | 1.4 |

C4H9NO2Si (±0.18 kcal/mol):

| isomer | relative enthalpy (kcal/mol) |
| --- | --- |
| COCC(=O)/N=C\[SiH3] | 0.0 |
| COCC(=O)/N=C/[SiH3] | 0.7 |

C5H9NO4 (±0.5 kcal/mol):

| isomer | relative enthalpy (kcal/mol) |
| --- | --- |
| CCCOC(=O)C[N+](=O)[O-] | 74.0 |
| COC(=O)CC(=O)OCN | 6.9 |
| CCCOC(=O)CON=O | 73.7 |
| NC(=O)CC(=O)OCCO | 0.0 |

C8H9NO (±0.5 kcal/mol):

| isomer | relative enthalpy (kcal/mol) |
| --- | --- |
| C#CCC=C=CNC(C)=O | 68.7 |
| C#CCCC=C=CC(N)=O | 61.6 |
| C#CCc1ccc(CN)o1 | 55.4 |
| N#CC(=C=O)CC1CCC1 | 44.2 |
| CC(=O)c1cccnc1C | 0.0 |